**Bonds broken and formed (computed, gas phase, 298.15 K, bond dissociation enthalpies in kJ/mol, machine-learned potential, ±2 kJ/mol)**

N#CCC1C=CC2=CC=CC21 + chlorine (ClCl) -> hydrogen chloride (Cl) + N#CCC1C=CC2=CC=CC21Cl: ΔH -114 kJ/mol
  broken: H-C in N#CCC1C=CC2=CC=CC21 310, Cl-Cl in chlorine (ClCl) 242
  formed: H-Cl in hydrogen chloride (Cl) 431, C-Cl in N#CCC1C=CC2=CC=CC21Cl 235